A relaxed molecule, calculated positions (nm). Atoms in no particular order

26
C10H12O3S
C 0.1347 0.1696 -0.3944
C 0.0103 -0.0451 0.0349
H -0.0970 -0.3098 0.1890
H -0.0174 0.0475 0.3399
C 0.2063 0.1730 -0.1640
H -0.0831 -0.0116 -0.0083
C -0.1214 0.0183 0.3529
H -0.0168 -0.0776 -0.2176
H 0.2652 0.2146 -0.0835
H 0.1122 -0.1715 0.1674
C 0.0520 0.0616 -0.3667
C -0.1058 -0.2006 0.1859
S -0.1320 -0.1600 0.3661
C 0.1223 0.0654 -0.1376
C 0.0163 -0.1387 0.1294
O -0.2214 -0.1603 0.1202
O -0.2776 -0.1914 0.3800
O 0.1234 0.0172 -0.0087
H -0.0077 0.0175 -0.4452
H -0.2939 -0.1785 0.1829
H -0.1822 0.0514 0.2690
H -0.1604 0.0573 0.4466
H 0.1393 0.2104 -0.4943
H 0.2772 0.3085 -0.3133
C 0.2123 0.2246 -0.2926
C 0.0456 0.0082 -0.2383

SMILES: C[S@@](=O)[C@@H](O)/C=C/Oc1ccccc1